Calculated reaction enthalpies from bond strengths (isolated molecules, 298.15 K, bond dissociation enthalpies in kJ/mol, machine-learned potential, ±1.9 kJ/mol)

CC(O)=CO + Cl → OC=C(O)CCl + [H][H]; broken C-H in CC(O)=CO 359, Cl-H in Cl 431; formed C-Cl in OC=C(O)CCl 288, H-H in [H][H] 435; ΔH 790 - 723 = 67 kJ/mol

COCC=C=CF + OO → COC(O)C=C=CF + O; broken C-H in COCC=C=CF 341, O-O in OO 210; formed C-O in COC(O)C=C=CF 351, H-O in O 496; ΔH 551 - 847 = -296 kJ/mol

CC1CC=CCC1 + O → CC1CC=CCC1O + [H][H]; broken C-H in CC1CC=CCC1 414, O-H in O 496; formed C-O in CC1CC=CCC1O 401, H-H in [H][H] 435; ΔH 910 - 836 = 74 kJ/mol